Isomers (computed, gas phase, 298.15 K):

C9H14BBrN6O5S2 (±1.4 kJ/mol)

isomer: ΔH relative to the lowest isomer listed (kJ/mol)
CS[C@]1(C(=O)N(B(O)O)c2nc[nH]n2)C[C@](S)([N+](=O)[O-])C[C@H](Br)N1: 7.5
CS[C@]1(C(=O)N(B(O)O)c2nc[nH]n2)C[C@@](S)([N+](=O)[O-])C[C@@H](Br)N1: 11.1
CS[C@]1(C(=O)N(B(O)O)c2nc[nH]n2)C[C@](S)([N+](=O)[O-])C[C@@H](Br)N1: 0.0
CS[C@]1(C(=O)N(B(O)O)c2nc[nH]n2)C[C@@](S)([N+](=O)[O-])C[C@H](Br)N1: 11.0

C6H7NO4 (±0.9 kJ/mol)

O=C(O)/C(=C/[N+](=O)[O-])C1CC1: 0.0
O=C(O)/C(=C\[N+](=O)[O-])C1CC1: 1.7

C7H10O2S (±1.9 kJ/mol)

O=C[C@H]1C[C@H](S)CCC1=O: 2.1
O=C1O[C@H](C2CC2)C[C@H]1S: 37.1
O=C[C@H]1CCC(=O)[C@H](S)C1: 0.0
O=C1O[C@H](S)C[C@H]1C1CC1: 40.2
C=C[C@H]1C[C@H](SC)C(=O)O1: 19.6
C=C[C@H]1C[C@H](SC)OC1=O: 18.4
CS[C@H]1CC[C@H](C=O)C1=O: 13.3
C=C(C)C(=O)CCC(=O)S: 11.9